## Enthalpies of isomers, computed (isolated molecules, 298.15 K)

### C11H13ClO (±2 kJ/mol)

isomer	ΔH relative to the lowest isomer listed (kJ/mol)
C=CC[C@H](O)Cc1ccc(Cl)cc1	63
Cl[C@H](CC[C@@H]1CO1)c1ccccc1	114
CCCC(=O)Cc1ccc(Cl)cc1	0

### C3H4O2 (±1 kJ/mol)

isomer	ΔH relative to the lowest isomer listed (kJ/mol)
CC(O)=C=O	0
OC#CCO	103
O=C[C@H]1CO1	22

### C13H15N3O3S2 (±4 kJ/mol)

isomer	ΔH relative to the lowest isomer listed (kJ/mol)
CC(=O)c1scc(CCc2ncc(O)s2)c1CN/C=N/O	136
CS(=O)(=O)[C@H]1CCC[C@H](/N=C/c2cncc3cnoc23)S1	150
C[C@H]1[C@@H]2C[C@H](OCc3oncc3SCc3cnsn3)O[C@H]12	263
C=Cc1sc(NC)c(S(=O)(=O)Nc2cccnc2)c1OC	117
C=Cn1cc([C@](S)(NC(C)=O)S(C)(=O)=O)c2ncccc21	0